Computed positions (Å), displacements from the relaxed shape (Å), forces (eV/Å, ±0.009) and work on the way back, half of force times distance (eV), distorted molecules. Atoms in the order of the SMILES, hydrogens last

## Nc1ccc(/C=C/[C@H]2C[C@H]2[N+](=O)[O-])cc1

atom x y z dx dy dz Fx Fy Fz work
N1 4.299 0.779 2.557 -0.053 -0.185 -0.058 4.708 7.879 0.528 0.869
C2 3.182 0.915 1.858 0.000 0.000 0.000 -2.776 -1.509 -1.243 0.000
C3 2.773 2.015 1.103 0.000 0.000 0.000 0.401 0.087 0.301 0.000
C4 1.634 1.939 0.316 0.000 0.000 0.000 -0.119 -0.153 0.007 0.000
C5 0.869 0.771 0.243 0.000 0.000 0.000 0.013 0.146 -0.066 0.000
C6 -0.323 0.747 -0.604 0.000 0.000 0.000 0.008 -0.052 0.004 0.000
C7 -1.029 -0.338 -0.954 0.000 0.000 0.000 0.013 0.046 0.011 0.000
C8 -2.225 -0.242 -1.807 0.000 0.000 0.000 0.017 0.017 -0.006 0.000
C9 -2.647 -1.371 -2.703 0.000 0.000 0.000 0.003 -0.015 -0.007 0.000
C10 -3.492 -1.036 -1.521 0.000 0.000 0.000 -0.014 -0.016 0.025 0.000
N11 -3.497 -1.947 -0.377 0.000 0.000 0.000 0.007 -0.001 -0.023 0.000
O12 -2.606 -2.781 -0.285 0.000 0.000 0.000 -0.001 0.001 0.007 0.000
O13 -4.401 -1.796 0.431 0.000 0.000 0.000 -0.012 0.005 0.009 0.000
C14 1.287 -0.324 1.008 0.000 0.000 0.000 0.018 -0.141 0.128 0.000
C15 2.420 -0.256 1.798 0.000 0.000 0.000 -1.002 -0.110 -0.524 0.000
H16 4.381 0.309 3.378 0.000 0.000 0.000 -0.575 -2.180 2.377 0.000
H17 4.620 1.887 2.910 0.000 0.000 0.000 -0.719 -4.065 -1.471 0.000
H18 3.349 2.930 1.137 0.000 0.000 0.000 0.027 0.013 0.001 0.000
H19 1.331 2.804 -0.259 0.000 0.000 0.000 0.012 0.003 0.014 0.000
H20 -0.644 1.713 -0.982 0.000 0.000 0.000 -0.006 0.020 -0.007 0.000
H21 -0.736 -1.324 -0.623 0.000 0.000 0.000 0.003 -0.012 0.012 0.000
H22 -2.445 0.756 -2.160 0.000 0.000 0.000 -0.004 0.000 -0.005 0.000
H23 -3.056 -1.145 -3.675 0.000 0.000 0.000 -0.007 0.000 -0.004 0.000
H24 -2.078 -2.285 -2.620 0.000 0.000 0.000 0.002 0.008 0.001 0.000
H25 -4.447 -0.551 -1.614 0.000 0.000 0.000 0.000 -0.004 -0.009 0.000
H26 0.709 -1.238 1.003 0.000 0.000 0.000 -0.019 0.000 -0.016 0.000
H27 2.721 -1.116 2.384 0.000 0.000 0.000 0.023 0.033 -0.044 0.000

Sum of the work: 0.869 eV. Energy above the relaxed shape: 1.025 eV

## CO/C=C(/C)CCO

atom x y z dx dy dz Fx Fy Fz work
C1 0.700 -2.679 0.938 -0.081 0.027 -0.022 4.620 2.105 1.565 0.176
O2 0.286 -1.568 0.232 0.036 0.030 -0.022 -1.458 -0.445 -1.211 0.020
C3 0.727 -0.358 0.640 -0.005 0.028 -0.038 1.827 -2.141 1.536 0.064
C4 0.042 0.720 0.416 -0.036 -0.029 -0.010 0.535 1.806 0.802 0.040
C5 0.660 2.042 0.835 -0.022 -0.025 0.036 2.259 0.223 -3.795 0.096
C6 -1.237 0.692 -0.277 0.013 -0.073 0.009 -2.331 4.244 -1.650 0.177
C7 -1.108 0.738 -1.849 0.001 0.000 -0.045 2.110 -1.100 2.406 0.053
O8 -0.651 -0.553 -2.253 0.079 -0.022 0.048 -1.936 1.713 -3.509 0.180
H9 0.367 -3.556 0.552 -0.017 0.043 0.063 -1.130 -2.219 -1.562 0.087
H10 0.473 -2.654 1.985 -0.004 0.025 -0.022 -0.562 0.286 0.645 0.002
H11 1.880 -2.670 0.925 0.009 0.048 0.026 -1.927 -0.398 -0.050 0.019
H12 1.657 -0.439 1.227 -0.034 -0.026 0.044 -0.343 0.465 -0.423 0.010
H13 0.050 2.588 1.479 0.017 -0.017 -0.013 -0.990 0.941 1.082 0.023
H14 1.720 1.960 1.233 0.062 0.015 -0.032 -1.422 -0.161 -0.278 0.041
H15 0.807 2.687 -0.189 0.002 -0.013 -0.107 -0.464 -1.214 2.417 0.122
H16 -1.816 1.732 -0.020 -0.028 0.061 -0.018 1.186 -2.310 -0.339 0.084
H17 -1.949 -0.089 -0.084 -0.093 0.001 -0.100 0.139 -0.558 0.499 0.032
H18 -0.352 1.479 -2.173 0.031 -0.018 -0.055 -0.486 -0.129 0.213 0.012
H19 -2.072 0.998 -2.224 -0.006 0.014 0.041 -0.586 -0.310 -0.747 0.016
H20 -0.239 -1.096 -1.642 0.016 -0.094 -0.033 0.959 -0.795 2.396 -0.006

Sum of the work: 1.248 eV. Energy above the relaxed shape: 1.302 eV

## C[Si](C)(C)[C@H]1C[C@H]1c1ccc(Cl)cc1

atom x y z dx dy dz Fx Fy Fz work
C1 -1.292 -1.070 -0.935 -0.018 -0.003 -0.024 2.663 -2.133 1.047 0.033
Si2 -0.181 0.187 -1.670 0.031 -0.042 0.068 -0.399 1.800 -1.815 0.106
C3 -1.094 0.901 -3.303 0.003 0.038 -0.044 0.815 -1.403 1.334 0.055
C4 1.436 -0.571 -2.227 0.018 -0.042 0.024 -0.112 0.083 -0.536 0.009
C5 0.088 1.782 -0.579 -0.007 0.072 0.067 1.204 -2.046 -4.777 0.238
C6 -0.972 2.204 0.296 -0.023 -0.001 -0.042 -0.282 2.185 1.073 0.020
C7 0.338 1.747 0.822 -0.015 0.063 -0.029 -0.492 -2.778 2.500 0.120
C8 0.375 0.413 1.545 -0.058 0.015 -0.056 1.653 -0.226 0.549 0.065
C9 -0.622 -0.018 2.457 -0.019 0.017 0.030 1.738 0.923 -2.204 0.042
C10 -0.471 -1.194 3.102 0.050 0.051 -0.007 -2.554 -1.315 1.783 0.104
C11 0.632 -1.985 2.910 0.017 0.041 -0.056 0.028 -1.813 1.380 0.076
Cl12 0.728 -3.542 3.791 0.004 -0.002 -0.011 -0.142 0.841 -0.482 -0.002
C13 1.691 -1.626 2.152 0.018 -0.015 -0.013 -1.396 3.624 -1.399 0.031
C14 1.571 -0.345 1.461 -0.001 0.057 -0.030 -2.949 -2.508 2.517 0.108
H15 -0.770 -1.574 -0.041 -0.013 -0.017 0.045 -0.572 0.521 -1.351 0.031
H16 -2.125 -0.659 -0.510 0.080 -0.008 0.015 -2.427 1.106 0.851 0.095
H17 -1.568 -1.855 -1.641 -0.031 -0.023 0.004 0.013 0.156 -0.003 0.002
H18 -0.472 1.647 -3.773 0.033 0.027 0.000 0.051 0.273 -0.216 -0.005
H19 -2.033 1.314 -2.990 0.022 0.002 0.004 -0.477 0.540 0.157 0.004
H20 -1.350 0.109 -4.021 -0.060 0.055 -0.055 0.342 0.131 0.176 0.011
H21 1.262 -1.333 -3.033 -0.002 -0.028 -0.030 0.176 0.516 0.913 0.021
H22 2.052 0.230 -2.683 -0.031 0.009 -0.001 -0.098 -0.455 0.361 0.001
H23 1.932 -0.999 -1.347 0.003 -0.013 0.056 0.163 -0.069 -0.462 0.012
H24 0.660 2.520 -1.157 0.032 0.011 -0.003 -0.449 -0.043 0.245 0.008
H25 -1.846 1.634 0.429 -0.022 0.048 -0.049 -0.743 -0.754 0.166 0.014
H26 -1.110 3.257 0.399 0.025 -0.010 0.002 -0.405 0.518 -0.066 0.008
H27 1.059 2.387 1.220 0.008 -0.050 0.022 0.617 1.389 0.547 0.026
H28 -1.471 0.593 2.493 0.017 0.018 -0.043 -1.271 0.540 0.531 0.017
H29 -1.318 -1.558 3.756 0.011 0.023 0.013 1.251 0.369 -0.727 -0.006
H30 2.520 -2.232 2.105 -0.032 -0.002 0.033 1.803 -1.051 -0.307 0.033
H31 2.361 -0.043 0.907 -0.027 0.032 0.046 2.249 1.076 -1.789 0.054

Sum of the work: 1.332 eV. Energy above the relaxed shape: 1.344 eV

## CC(=O)C/C=C/[C@H](C=O)NC(C)=O

atom x y z dx dy dz Fx Fy Fz work
C1 -1.047 -2.611 0.629 0.029 0.016 0.032 -1.037 -0.692 -1.170 0.039
C2 0.229 -3.011 1.319 0.044 -0.017 -0.010 -1.260 -0.630 -0.559 0.020
O3 0.483 -4.191 1.514 -0.057 -0.051 0.030 0.444 1.345 0.071 0.046
C4 1.012 -1.816 1.814 -0.003 0.023 -0.070 2.041 -2.116 1.908 0.094
C5 1.323 -0.752 0.831 0.031 0.054 -0.008 0.361 -3.893 -0.086 0.099
C6 0.805 0.414 0.845 -0.018 -0.026 -0.021 -1.095 3.030 0.775 0.038
C7 0.974 1.411 -0.216 -0.061 -0.006 0.043 2.549 0.288 -1.634 0.114
C8 1.752 2.637 0.286 -0.015 0.003 0.026 0.925 -2.841 0.141 0.009
O9 1.330 3.736 0.295 0.021 -0.014 0.070 -0.835 2.142 -0.068 0.026
N10 -0.209 1.832 -0.850 -0.006 -0.012 0.005 -1.081 1.218 0.440 0.003
C11 -0.900 0.950 -1.640 -0.002 -0.073 0.045 -0.526 3.194 -1.208 0.143
C12 -2.159 1.654 -2.251 -0.007 0.047 0.033 1.047 -6.205 -0.682 0.161
O13 -0.463 -0.118 -1.984 0.068 -0.001 -0.065 -0.209 -0.820 0.373 0.019
H14 -1.644 -3.540 0.379 -0.003 -0.015 0.010 0.693 1.127 0.264 0.008
H15 -1.671 -1.933 1.237 0.005 0.013 0.034 0.390 -0.262 -0.085 0.002
H16 -0.820 -2.052 -0.312 0.012 0.040 0.010 -0.142 -0.421 0.634 0.006
H17 0.453 -1.540 2.697 -0.001 -0.151 -0.011 -0.426 0.847 0.110 0.064
H18 1.906 -2.314 2.304 -0.028 -0.047 0.022 -0.386 0.829 -0.834 0.023
H19 1.793 -1.150 -0.049 -0.070 -0.021 -0.024 0.480 0.257 -0.381 0.015
H20 0.258 0.764 1.697 0.043 -0.023 0.001 -0.444 -0.002 0.466 0.009
H21 1.684 0.931 -0.981 0.014 -0.007 0.031 -0.842 0.619 0.724 -0.003
H22 2.770 2.361 0.657 0.017 -0.068 -0.050 -0.314 0.265 -0.043 0.011
H23 -0.470 2.854 -0.756 -0.026 0.038 0.001 0.333 -2.022 -0.162 0.043
H24 -2.980 0.989 -1.947 0.016 -0.001 0.037 -0.070 0.324 -0.247 0.005
H25 -2.062 1.563 -3.325 0.010 0.003 0.043 -0.053 0.201 -0.172 0.004
H26 -2.339 2.569 -1.933 -0.008 -0.066 0.044 -0.545 4.215 1.425 0.106

Sum of the work: 1.104 eV. Energy above the relaxed shape: 1.087 eV